Computed positions (Å), a relaxed molecule. Atoms in the order of the SMILES, hydrogens last

C1: at (-3.361, -0.691, -1.411)
C2: at (-2.078, -0.737, -2.237)
C3: at (-0.868, -1.019, -1.399)
C4: at (0.178, -0.180, -1.332)
N5: at (1.372, -0.378, -0.661)
C6: at (1.479, -1.570, 0.151)
C7: at (2.023, 0.819, -0.169)
C8: at (1.334, 1.505, 0.995)
O9: at (1.466, 0.704, 2.148)
C10: at (0.786, 1.266, 3.245)
H11: at (-3.309, 0.101, -0.665)
H12: at (-3.513, -1.633, -0.883)
H13: at (-4.233, -0.515, -2.040)
H14: at (-2.184, -1.503, -3.011)
H15: at (-1.941, 0.212, -2.759)
H16: at (-0.862, -1.946, -0.837)
H17: at (0.143, 0.753, -1.886)
H18: at (1.348, -2.446, -0.485)
H19: at (0.736, -1.605, 0.954)
H20: at (2.467, -1.604, 0.600)
H21: at (3.042, 0.563, 0.123)
H22: at (2.084, 1.532, -0.994)
H23: at (1.791, 2.489, 1.166)
H24: at (0.273, 1.659, 0.762)
H25: at (0.936, 0.608, 4.095)
H26: at (1.179, 2.260, 3.485)
H27: at (-0.286, 1.355, 3.041)

Bonds of each atom but hydrogen, with their lengths:
C1: C2 1.527, H11 1.089, H12 1.091, H13 1.089
C2: C1 1.527, C3 1.499, H14 1.094, H15 1.092
C3: C2 1.499, C4 1.343, H16 1.084
C4: C3 1.343, N5 1.384, H17 1.086
N5: C4 1.384, C6 1.446, C7 1.449
C6: N5 1.446, H18 1.090, H19 1.095, H20 1.086
C7: N5 1.449, C8 1.517, H21 1.090, H22 1.092
C8: C7 1.517, O9 1.410, H23 1.098, H24 1.097
O9: C8 1.410, C10 1.408
C10: O9 1.408, H25 1.085, H26 1.095, H27 1.095

Double bond: C3=C4

SMILES: CC/C=C/N(C)CCOC